## Electron affinities of radicals (computed, gas phase, 298.15 K, ±2 kJ/mol)

| radical | anion | electron affinity (kJ/mol) |
| --- | --- | --- |
| [CH2]C(=O)CC=CC(N)=O | [CH2-]C(=O)CC=CC(N)=O | 262.7 |
| CC(=O)[CH]C=CC(N)=O | CC(=O)[CH-]C=CC(N)=O | 236.1 |
| CC(=O)CC=CC([NH])=O | CC(=O)CC=CC([NH-])=O | 311.7 |